# Conformers, calculated (isolated molecules, atoms numbered as in the SMILES, hydrogens last, machine-learned potential, ±0.004 eV)

## CC(=O)Nc1cnnnc1B(O)O

conformer  shape                                                                                                                                                               energy above the lowest (eV)
1          C1-C2-N4-C5 178°; C2-N4-C5-C6 0°; N9-C10-B11-O12 180°; C10-B11-O12-H19 -180°; C10-B11-O13-H20 0°; hydrogen bond N4-H···O12 1.98 Å; hydrogen bond O13-H···N9 2.20 Å  0.000
2          C1-C2-N4-C5 -174°; C2-N4-C5-C6 138°; N9-C10-B11-O12 145°; C10-B11-O12-H19 -176°; C10-B11-O13-H20 2°                                                                 0.319
3          C1-C2-N4-C5 -172°; C2-N4-C5-C6 11°; N9-C10-B11-O12 -158°; C10-B11-O12-H19 16°; C10-B11-O13-H20 -5°; hydrogen bond O13-H···N9 2.29 Å                                 0.417
4          C1-C2-N4-C5 176°; C2-N4-C5-C6 1°; N9-C10-B11-O12 -179°; C10-B11-O12-H19 180°; C10-B11-O13-H20 -180°; hydrogen bond N4-H···O12 1.92 Å                                0.435

## CN(C)[C@H]1[C@@H]2C=CC=C[C@@H]21

conformer  shape              energy above the lowest (eV)
1          C1-N2-C4-C5 -154°  0.000
2          C1-N2-C4-C5 71°    0.194

## Cc1ccc(N2C[C@@H]2c2ccccc2)cc1

conformer  shape                                 energy above the lowest (eV)
1          C4-C5-N6-C7 51°; C7-C8-C9-C10 -54°    0.000
2          C4-C5-N6-C7 -133°; C7-C8-C9-C10 121°  0.000
3          C4-C5-N6-C7 -45°; C7-C8-C9-C10 161°   0.081
4          C4-C5-N6-C7 138°; C7-C8-C9-C10 160°   0.081
5          C4-C5-N6-C7 -46°; C7-C8-C9-C10 160°   0.082

## N[C@H]1CC[C@@H](C2CCC2)CC1

conformer  shape                                                                     energy above the lowest (eV)
1          H12-N1-C2-C3 178°; C4-C5-C6-C7 -66°; N1 on C2 axial; C6 on C5 equatorial  0.000
2          H12-N1-C2-C3 62°; C4-C5-C6-C7 56°; N1 on C2 axial; C6 on C5 equatorial    0.040
3          H12-N1-C2-C3 172°; C4-C5-C6-C7 -174°                                      0.213
4          H12-N1-C2-C3 171°; C4-C5-C6-C7 -171°                                      0.243
5          H12-N1-C2-C3 52°; C4-C5-C6-C7 -174°                                       0.247

## N#Cc1ccc(CC(=O)/C=C\C(F)F)cc1

conformer  shape                                                                           energy above the lowest (eV)
1          C5-C6-C7-C8 -61°; C6-C7-C8-O9 108°; C7-C8-C10-C11 -166°; C10-C11-C12-F13 135°   0.000
2          C5-C6-C7-C8 114°; C6-C7-C8-O9 111°; C7-C8-C10-C11 -176°; C10-C11-C12-F13 -123°  0.004
3          C5-C6-C7-C8 -63°; C6-C7-C8-O9 114°; C7-C8-C10-C11 166°; C10-C11-C12-F13 -135°   0.006
4          C5-C6-C7-C8 -108°; C6-C7-C8-O9 -6°; C7-C8-C10-C11 -163°; C10-C11-C12-F13 -112°  0.022

## N#CN1CC[C@@H](CN)C1

conformer  shape                                energy above the lowest (eV)
1          C5-C6-C7-N8 177°; C6-C7-N8-H17 69°   0.000
2          C5-C6-C7-N8 -179°; C6-C7-N8-H17 73°  0.003
3          C5-C6-C7-N8 -63°; C6-C7-N8-H17 171°  0.007
4          C5-C6-C7-N8 -65°; C6-C7-N8-H17 71°   0.014
5          C5-C6-C7-N8 179°; C6-C7-N8-H17 -60°  0.032